Calculated forces (±0.2 kcal/mol/Å), one bond to hydrogen stretched or pressed. Atoms in the order of the SMILES, hydrogens last

molecule,bond,relaxed length (Å),length (Å),"force on H, away from its neighbour (kcal/mol/Å)",energy above the relaxed shape (kcal/mol)
CC(C)(C)[C@H](O)[C@@H](O)CC(F)F,C7–H24,1.090,1.308,-89.7,12.0
C=CO[C@H](/C=C\C#N)C(F)F,C9–H18,1.088,1.415,-104.2,23.1
NC(=O)C/C=C\COP(=O)(O)O,O11–H21,0.985,1.181,-77.9,10.5